## Computed proton affinities (isolated molecules, 298.15 K, from a machine-learned potential, ±0.5 kcal/mol)

### c1cc2c(s1)SCC2

ion formed: atom; proton affinity (kcal/mol)
c1cc2c(s1)[SH+]CC2: S; 199.6

### c1cc2ccoc2cn1

c1cc2ccoc2c[nH+]1: N; 226.5

### c1cc2ccoc2nn1

c1cc2ccoc2n[nH+]1: N; 223.2
c1cc2ccoc2[nH+]n1: N; 217.5

### c1cc2ccsc2cn1

c1cc2ccsc2c[nH+]1: N; 227.5

### c1cc2ccsc2nn1

c1cc2ccsc2n[nH+]1: N; 224.7
c1cc2ccsc2[nH+]n1: N; 220.0

### c1cc2cnncc2o1

c1cc2c[nH+]ncc2o1: N; 224.5
c1cc2cn[nH+]cc2o1: N; 223.9

### c1cc2cnoc2cn1

c1cc2cnoc2c[nH+]1: N; 216.1
c1cc2c[nH+]oc2cn1: N; 197.9

### c1cc2cnsc2cn1

c1cc2cnsc2c[nH+]1: N; 219.1
c1cc2c[nH+]sc2cn1: N; 205.9

### c1cc2conc2cn1

c1cc2conc2c[nH+]1: N; 216.4
c1cc2co[nH+]c2cn1: N; 202.4

### c1cc2cscc2cn1

c1cc2cscc2c[nH+]1: N; 229.1

### c1cc2ncoc2cn1

c1cc2ncoc2c[nH+]1: N; 220.4
c1cc2[nH+]coc2cn1: N; 205.1

### c1cc2nonc2nn1

c1cc2nonc2n[nH+]1: N; 201.0
c1cc2nonc2[nH+]n1: N; 198.5
c1cc2no[nH+]c2nn1: N; 182.0
c1cc2[nH+]onc2nn1: N; 181.1